Calculated conformers (gas phase, atoms numbered as in the SMILES, hydrogens last, from a machine-learned potential, ±0.004 eV)

CC[C@@H](F)CCF:

conformer	shape	relative energy (eV)
1	C1-C2-C3-F4 62°; C2-C3-C5-C6 178°; C3-C5-C6-F7 -65°	0.000
2	C1-C2-C3-F4 174°; C2-C3-C5-C6 179°; C3-C5-C6-F7 -65°	0.025
3	C1-C2-C3-F4 61°; C2-C3-C5-C6 -180°; C3-C5-C6-F7 -177°	0.038
4	C1-C2-C3-F4 175°; C2-C3-C5-C6 -177°; C3-C5-C6-F7 -176°	0.058
5	C1-C2-C3-F4 -65°; C2-C3-C5-C6 58°; C3-C5-C6-F7 58°	0.068

C=CCC[C@@H](OC(F)(F)F)C(=O)O:

conformer	shape	relative energy (eV)
1	C1-C2-C3-C4 111°; C2-C3-C4-C5 -67°; C3-C4-C5-O6 174°; C4-C5-O6-C7 -156°; C5-O6-C7-F8 -175°	0.000
2	C1-C2-C3-C4 117°; C2-C3-C4-C5 176°; C3-C4-C5-O6 64°; C4-C5-O6-C7 -148°; C5-O6-C7-F8 -53°	0.006
3	C1-C2-C3-C4 110°; C2-C3-C4-C5 59°; C3-C4-C5-O6 60°; C4-C5-O6-C7 -154°; C5-O6-C7-F8 -174°	0.013
4	C1-C2-C3-C4 -117°; C2-C3-C4-C5 -179°; C3-C4-C5-O6 -59°; C4-C5-O6-C7 -146°; C5-O6-C7-F8 -54°	0.017
5	C1-C2-C3-C4 2°; C2-C3-C4-C5 178°; C3-C4-C5-O6 -60°; C4-C5-O6-C7 -146°; C5-O6-C7-F8 -53°	0.029

N#CC[C@@H](CO)c1ccccc1:

conformer	shape	relative energy (eV)
1	C2-C3-C4-C5 67°; C3-C4-C5-O6 62°; C4-C5-O6-H18 68°; C3-C4-C7-C8 -38°	0.000
2	C2-C3-C4-C5 -58°; C3-C4-C5-O6 -58°; C4-C5-O6-H18 172°; C3-C4-C7-C8 104°	0.001
3	C2-C3-C4-C5 -59°; C3-C4-C5-O6 -174°; C4-C5-O6-H18 -61°; C3-C4-C7-C8 107°	0.025
4	C2-C3-C4-C5 57°; C3-C4-C5-O6 53°; C4-C5-O6-H18 -170°; C3-C4-C7-C8 115°	0.025
5	C2-C3-C4-C5 -64°; C3-C4-C5-O6 -59°; C4-C5-O6-H18 -77°; C3-C4-C7-C8 -79°	0.045

CC[C@@H]1CCC[C@@H](N(C)C)O1:

conformer	shape	relative energy (eV)
1	C1-C2-C3-C4 -177°; C6-C7-N8-C9 -57°; C2 on C3 equatorial; N8 on C7 axial	0.000
2	C1-C2-C3-C4 -63°; C6-C7-N8-C9 -57°; C2 on C3 equatorial; N8 on C7 axial	0.030
3	C1-C2-C3-C4 -174°; C6-C7-N8-C9 -176°	0.135
4	C1-C2-C3-C4 -174°; C6-C7-N8-C9 68°	0.145
5	C1-C2-C3-C4 -61°; C6-C7-N8-C9 -57°	0.158

CC[C@@H]1CCC[C@H](N(C)C)O1:

conformer	shape	relative energy (eV)
1	C1-C2-C3-C4 -177°; C6-C7-N8-C9 -64°; C2 on C3 equatorial; N8 on C7 equatorial	0.000
2	C1-C2-C3-C4 -64°; C6-C7-N8-C9 -64°; C2 on C3 equatorial; N8 on C7 equatorial	0.028
3	C1-C2-C3-C4 63°; C6-C7-N8-C9 -65°; C2 on C3 equatorial; N8 on C7 equatorial	0.040
4	C1-C2-C3-C4 -177°; C6-C7-N8-C9 179°; C2 on C3 equatorial; N8 on C7 equatorial	0.100
5	C1-C2-C3-C4 -64°; C6-C7-N8-C9 179°; C2 on C3 equatorial; N8 on C7 equatorial	0.128

C=CC(=C)/C=C/C(=O)OC:

conformer	shape	relative energy (eV)
1	C1-C2-C3-C4 -43°; C2-C3-C5-C6 -7°; C5-C6-C7-O8 -2°; C6-C7-O9-C10 -180°	0.000
2	C1-C2-C3-C4 175°; C2-C3-C5-C6 141°; C5-C6-C7-O8 2°; C6-C7-O9-C10 180°	0.009
3	C1-C2-C3-C4 43°; C2-C3-C5-C6 7°; C5-C6-C7-O8 -179°; C6-C7-O9-C10 -179°	0.028
4	C1-C2-C3-C4 -156°; C2-C3-C5-C6 22°; C5-C6-C7-O8 4°; C6-C7-O9-C10 179°	0.031
5	C1-C2-C3-C4 -174°; C2-C3-C5-C6 -140°; C5-C6-C7-O8 178°; C6-C7-O9-C10 180°	0.037